Conformers of C[C@H](C1CCC1)N(CC(F)(F)F)c1cc([N+](=O)[O-])[nH]c1C[C@H](O)Br (calculated, gas phase, atoms numbered as in the SMILES, hydrogens last, ±0.1 kcal/mol):

conformer: shape | ΔE (kcal/mol)
1: C1-C2-C3-C4 63°; C1-C2-N7-C8 -163°; C2-N7-C8-C9 149°; N7-C8-C9-F10 66°; C2-N7-C13-C14 79° | 0.00
2: C1-C2-C3-C4 167°; C1-C2-N7-C8 -78°; C2-N7-C8-C9 -95°; N7-C8-C9-F10 60°; C2-N7-C13-C14 -73°; hydrogen bond N19-H···O23 2.23 Å | 0.05
3: C1-C2-C3-C4 166°; C1-C2-N7-C8 -82°; C2-N7-C8-C9 -92°; N7-C8-C9-F10 -62°; C2-N7-C13-C14 -85° | 0.41
4: C1-C2-C3-C4 59°; C1-C2-N7-C8 -78°; C2-N7-C8-C9 -106°; N7-C8-C9-F10 -61°; C2-N7-C13-C14 -72° | 0.58
5: C1-C2-C3-C4 -44°; C1-C2-N7-C8 -74°; C2-N7-C8-C9 -98°; N7-C8-C9-F10 178°; C2-N7-C13-C14 -76° | 3.56